Calculated tautomers (isolated molecules, 298.15 K, from a machine-learned potential, ±0.02 eV)

tautomer A,tautomer B,ΔH (A to B) (eV),ΔG (A to B) (eV),B at equilibrium (%)
CC(C)(C)CC(=O)NCS,CC(C)(C)CC(O)=NCS,0.625,0.629,<1
CC(C)(C)CC(=O)NCS,CC(C)(C)C=C(O)NCS,1.193,1.194,<1
CC(C)(C)CC(=O)NC[N+](=O)[O-],CC(C)(C)C=C(O)NC=[N+]([O-])O,1.601,1.561,<1
CC(C)(C)CC(=O)NC[N+](=O)[O-],CC(C)(C)CC(O)=NC=[N+]([O-])O,0.784,0.807,<1
CC(C)(C)CC(=O)NC[N+](=O)[O-],CC(C)(C)C=C(O)NC[N+](=O)[O-],1.128,1.129,<1
CC(C)(C)CC(=O)NC[N+](=O)[O-],CC(C)(C)CC(=O)NC=[N+]([O-])O,0.447,0.430,<1
CC(C)(C)CC(=O)NCc1ccc(N)cc1,CC(C)(C)CC(O)=NCc1ccc(N)cc1,0.623,0.635,<1
CC(C)(C)CC(=O)NCc1ccc(N)cc1,CC(C)(C)C=C(O)NCc1ccc(N)cc1,1.198,1.177,<1